Bond dissociation enthalpies (calculated, isolated molecules, 298.15 K, some bonds left out, from a machine-learned potential, ±1.9 kJ/mol):

CS(=O)(=O)OCC1CC1:

bond,radicals formed,bond dissociation enthalpy (kJ/mol)
C-S,[CH3] + O=[S](=O)OCC1CC1,324
O-S,C[S](=O)=O + [O]CC1CC1,341
C-O,CS([O])(=O)=O + [CH2]C1CC1,360
C-C,[CH2]OS(C)(=O)=O + [CH]1CC1,419
C-H,[CH2]S(=O)(=O)OCC1CC1 + [H],439
C-H,CS(=O)(=O)O[CH]C1CC1 + [H],411
C-H,CS(=O)(=O)OC[C]1CC1 + [H],452
C-H,CS(=O)(=O)OCC1[CH]C1 + [H],456

CS(=O)(=O)OCCC#N:

bond,radicals formed,bond dissociation enthalpy (kJ/mol)
C-S,[CH3] + N#CCCO[S](=O)=O,332
O-S,C[S](=O)=O + N#CCC[O],337
C-O,CS([O])(=O)=O + [CH2]CC#N,366
C-C,[CH2]OS(C)(=O)=O + [CH2]C#N,345
C-C,[CH2]COS(C)(=O)=O + [C]#N,503
C-H,[CH2]S(=O)(=O)OCCC#N + [H],441
C-H,CS(=O)(=O)O[CH]CC#N + [H],414
C-H,CS(=O)(=O)OC[CH]C#N + [H],396

CS(=O)(=O)OCCCO:

bond,radicals formed,bond dissociation enthalpy (kJ/mol)
C-S,[CH3] + O=[S](=O)OCCCO,331
O-S,C[S](=O)=O + [O]CCCO,350
C-O,CS([O])(=O)=O + [CH2]CCO,383
C-C,[CH2]OS(C)(=O)=O + [CH2]CO,393
C-C,[CH2]COS(C)(=O)=O + [CH2]O,380
C-O,[CH2]CCOS(C)(=O)=O + [OH],407
C-H,[CH2]S(=O)(=O)OCCCO + [H],437
C-H,CS(=O)(=O)O[CH]CCO + [H],419
C-H,CS(=O)(=O)OC[CH]CO + [H],421
C-H,CS(=O)(=O)OCC[CH]O + [H],402
O-H,CS(=O)(=O)OCCC[O] + [H],448

CS(=O)(=O)OCF:

bond,radicals formed,bond dissociation enthalpy (kJ/mol)
C-S,[CH3] + O=[S](=O)OCF,336
O-S,C[S](=O)=O + [O]CF,322
C-O,CS([O])(=O)=O + [CH2]F,391
C-F,[CH2]OS(C)(=O)=O + [F],489
C-H,[CH2]S(=O)(=O)OCF + [H],440
C-H,CS(=O)(=O)O[CH]F + [H],430

CS(=O)(=O)OCS:

bond,radicals formed,bond dissociation enthalpy (kJ/mol)
C-S,[CH3] + O=[S](=O)OCS,324
O-S,C[S](=O)=O + [O]CS,327
C-O,CS([O])(=O)=O + [CH2]S,332
C-S,[CH2]OS(C)(=O)=O + [SH],306
C-H,[CH2]S(=O)(=O)OCS + [H],441
C-H,CS(=O)(=O)O[CH]S + [H],402
S-H,CS(=O)(=O)OC[S] + [H],364

CS(=O)(=O)OC[SiH3]:

bond,radicals formed,bond dissociation enthalpy (kJ/mol)
C-S,[CH3] + O=[S](=O)OC[SiH3],328
O-S,C[S](=O)=O + [O]C[SiH3],310
C-O,CS([O])(=O)=O + [CH2][SiH3],339
C-Si,[CH2]OS(C)(=O)=O + [SiH3],346
C-H,[CH2]S(=O)(=O)OC[SiH3] + [H],441
C-H,CS(=O)(=O)O[CH][SiH3] + [H],399
Si-H,CS(=O)(=O)OC[SiH2] + [H],388

C#CCCO[N+](=O)[O-]:

bond,radicals formed,bond dissociation enthalpy (kJ/mol)
C-C,[C]#C + [CH2]CO[N+](=O)[O-],523
C-C,C#C[CH2] + [CH2]O[N+](=O)[O-],328
C-O,C#CC[CH2] + [O][N+](=O)[O-],348
C-H,[C]#CCCO[N+](=O)[O-] + [H],559
C-H,C#C[CH]CO[N+](=O)[O-] + [H],377
N-O,C#CCC[O] + O=[N+][O-],170

C#CCO[N+](=O)[O-]:

bond,radicals formed,bond dissociation enthalpy (kJ/mol)
C-C,[C]#C + [CH2]O[N+](=O)[O-],506
C-O,C#C[CH2] + [O][N+](=O)[O-],282
C-H,[C]#CCO[N+](=O)[O-] + [H],561
C-H,C#C[CH]O[N+](=O)[O-] + [H],372
N-O,C#CC[O] + O=[N+][O-],170